## Electron affinities of radicals, calculated (isolated molecules, 298.15 K, ±0.02 eV)

radical	anion	electron affinity (eV)
C#CCNS(=O)(=O)[CH]OC	C#CCNS(=O)(=O)[CH-]OC	1.914
C#CCNS(=O)(=O)[CH]NC(C)=O	C#CCNS(=O)(=O)[CH-]NC(C)=O	2.171
C#CCNS(=O)(=O)[CH]OC(C)=O	C#CCNS(=O)(=O)[CH-]OC(C)=O	2.255
C#CCNS(=O)(=O)[CH]S	C#CCNS(=O)(=O)[CH-]S	2.330
C#CCNS(=O)(=O)CNC([CH2])=O	C#CCNS(=O)(=O)CNC([CH2-])=O	2.419
C#CCNS(=O)(=O)COC([CH2])=O	C#CCNS(=O)(=O)COC([CH2-])=O	2.778
C#CCNS(=O)(=O)C[S]	C#CCNS(=O)(=O)C[S-]	3.091
C#CC[N]S(=O)(=O)COC	C#CC[N-]S(=O)(=O)COC	3.273
C#CC[N]S(=O)(=O)CS	C#CC[N-]S(=O)(=O)CS	3.450
C#CC[N]S(=O)(=O)COC(C)=O	C#CC[N-]S(=O)(=O)COC(C)=O	3.488
C#CC[N]S(=O)(=O)CNC(C)=O	C#CC[N-]S(=O)(=O)CNC(C)=O	3.582
[C]#CCNS(=O)(=O)COC	[C-]#CCNS(=O)(=O)COC	3.707
C#CCNS(=O)(=O)C[N]C(C)=O	C#CCNS(=O)(=O)C[N-]C(C)=O	3.712
[C]#CCNS(=O)(=O)COC(C)=O	[C-]#CCNS(=O)(=O)COC(C)=O	3.713
[C]#CCNS(=O)(=O)CS	[C-]#CCNS(=O)(=O)CS	3.749
[C]#CCNS(=O)(=O)CNC(C)=O	[C-]#CCNS(=O)(=O)CNC(C)=O	4.212